## Reaction thermochemistry (computed, isolated molecules, 298.15 K, machine-learned potential, ±3 kJ/mol)

reaction: type | ΔH (kJ/mol) | Gibbs energy of reaction (kJ/mol)
- O=CN(Cc1ccc(Cl)cc1)CC1CC1 + hydrogen, [H][H] = CCCCN(C=O)Cc1ccc(Cl)cc1: opening of the three-membered ring with hydrogen | -148 | -115
- O=CN(Cc1ccc(Cl)cc1)CC1CC1 + nitric acid, O[N+](=O)[O-] = O=CN(Cc1ccc(Cl)c([N+](=O)[O-])c1)CC1CC1 + water, O: nitration of the aromatic ring with nitric acid | -99 | -92
- O=C(O)CC=Cc1cccc(Br)c1 + hydrogen chloride, Cl = O=C(O)CCC(Cl)c1cccc(Br)c1: addition of hydrogen chloride to the C=C bond | -58 | -9
- O=C(O)CC=Cc1cccc(Br)c1 + hydrogen chloride, Cl = O=C(O)CC(Cl)Cc1cccc(Br)c1: addition of hydrogen chloride to the C=C bond | -58 | -8
- CC(C)c1cc(C2CC2)no1 + nitric acid, O[N+](=O)[O-] = CC(C)c1onc(C2CC2)c1[N+](=O)[O-] + water, O: nitration of the aromatic ring with nitric acid | -110 | -103
- CC(C)c1cc(C2CC2)no1 + chlorine, ClCl = CC(C)c1cc(C2CC2Cl)no1 + hydrogen chloride, Cl: chlorination of a saturated carbon | -117 | -115
- COC(O)Cc1ccccc1 + chlorine, ClCl = COC(O)C(Cl)c1ccccc1 + hydrogen chloride, Cl: chlorination of a saturated carbon | -117 | -114
- COC(O)Cc1ccccc1 = COC(=O)Cc1ccccc1 + hydrogen, [H][H]: loss of hydrogen from the alcohol | 14 | -23
- CC(C)c1[nH]nc(C(O)C(F)F)c1C(F)(F)F + chlorine, ClCl = CC(C)(Cl)c1[nH]nc(C(O)C(F)F)c1C(F)(F)F + hydrogen chloride, Cl: chlorination of a saturated carbon | -124 | -118
- CC(C)c1[nH]nc(C(O)C(F)F)c1C(F)(F)F + methane, C = Cc1c(C(O)C(F)F)n[nH]c1C(C)C + fluoroform, FC(F)F: exchange of groups with methane | 17 | 7
- C=CONc1nc(C(C)C)nnc1S + hydrogen, [H][H] = CCONc1nc(C(C)C)nnc1S: hydrogenation of the C=C bond | -126 | -89
- C=CONc1nc(C(C)C)nnc1S + 1,3-butadiene, C=CC=C = CC(C)c1nnc(S)c(NOC2CC=CCC2)n1: Diels-Alder reaction with 1,3-butadiene | -174 | -109
- SN1CCC(Br)C1 = SN1C=CCC1 + hydrogen bromide, Br: loss of hydrogen bromide | 53 | 8
- SN1CCC(Br)C1 + chlorine, ClCl = SN1CC(Br)CC1Cl + hydrogen chloride, Cl: chlorination of a saturated carbon | -143 | -140
- CCC(=O)C=CCC(=O)OC + hydrogen, [H][H] = CCC(=O)CCCC(=O)OC: hydrogenation of the C=C bond | -120 | -81
- CCC(=O)C=CCC(=O)OC + hydrogen chloride, Cl = CCC(=O)C(Cl)CCC(=O)OC: addition of hydrogen chloride to the C=C bond | -54 | -8